# Isomers, computed (isolated molecules, 298.15 K, from a machine-learned potential, ±1.4 kJ/mol)

## C15H18F2N4O3

isomer: relative enthalpy (kJ/mol)
C[C@@H]1CC[C@H](NC(=O)[C@@]2(C(F)(F)NC(=O)c3cccnc3)CO2)N1: 0.0
C[C@@H]1CC[C@@H](NC(=O)[C@]2(C(F)(F)NC(=O)c3cccnc3)CO2)N1: 1.9
C[C@@H]1CC[C@@H](NC(=O)[C@@]2(C(F)(F)NC(=O)c3cccnc3)CO2)N1: 3.5
C[C@@H]1CC[C@H](NC(=O)[C@]2(C(F)(F)NC(=O)c3cccnc3)CO2)N1: 6.8

## C9H11ClO

CC(=O)C/C=C/C=C/C=C\Cl: 0.0
CC(=O)C/C=C/C=C/C=C/Cl: 3.0
CC(=O)C/C=C/C=C\C=C/Cl: 7.7
CC(=O)C/C=C/C=C\C=C\Cl: 8.7

## C6H11ClO2

CC(=O)OCC(C)(C)Cl: 0.0
CC(=O)OC(C)(C)CCl: 2.9
COC(=O)CC(C)(C)Cl: 12.4
COC(=O)C(C)(C)CCl: 23.8